# Reaction enthalpies from bond strengths, calculated (isolated molecules, 298.15 K, bond dissociation enthalpies in kJ/mol, ±3 kJ/mol)

CC(=O)OCC=CC(=O)CC(C)C + OO -> CC(C)O + CC(=O)OCC=CC(=O)CO
Broken: C-C in CC(=O)OCC=CC(=O)CC(C)C 347, O-O in OO 210
Formed: C-O in CC(C)O 399, C-O in CC(=O)OCC=CC(=O)CO 380
ΔH = 557 - 779 = -222 kJ/mol

O=C(O)c1c[nH]c(Cc2ccccc2)n1 + [H][H] -> O=Cc1c[nH]c(Cc2ccccc2)n1 + O
Broken: C-O in O=C(O)c1c[nH]c(Cc2ccccc2)n1 465, H-H in [H][H] 435
Formed: C-H in O=Cc1c[nH]c(Cc2ccccc2)n1 385, O-H in O 496
ΔH = 900 - 881 = 19 kJ/mol